## Conformers, calculated (isolated molecules, atoms numbered as in the SMILES, hydrogens last, ±0.1 kcal/mol)

### COC(=O)COC(=O)/C=C\C(N)=O

conformer: shape | relative energy (kcal/mol)
- 1: C1-O2-C3-O4 0°; O2-C3-C5-O6 178°; C3-C5-O6-C7 -74°; C5-O6-C7-O8 -4°; O6-C7-C9-C10 171°; hydrogen bond N12-H···O8 1.82 Å | 0.00
- 2: C1-O2-C3-O4 0°; O2-C3-C5-O6 175°; C3-C5-O6-C7 -73°; C5-O6-C7-O8 -3°; O6-C7-C9-C10 172°; hydrogen bond N12-H···O8 1.82 Å | 0.00
- 3: C1-O2-C3-O4 0°; O2-C3-C5-O6 174°; C3-C5-O6-C7 -71°; C5-O6-C7-O8 -5°; O6-C7-C9-C10 -174°; hydrogen bond N12-H···O8 1.81 Å | 0.04
- 4: C1-O2-C3-O4 1°; O2-C3-C5-O6 173°; C3-C5-O6-C7 -72°; C5-O6-C7-O8 -10°; O6-C7-C9-C10 -26°; hydrogen bond N12-H···O4 2.12 Å | 0.30
- 5: C1-O2-C3-O4 -2°; O2-C3-C5-O6 -12°; C3-C5-O6-C7 -71°; C5-O6-C7-O8 -2°; O6-C7-C9-C10 177°; hydrogen bond N12-H···O8 1.81 Å | 0.65

### COC(=O)COC(=O)/C=C\CCO

- 1: C1-O2-C3-O4 -3°; O2-C3-C5-O6 -12°; C3-C5-O6-C7 -69°; C5-O6-C7-O8 -3°; O6-C7-C9-C10 166°; hydrogen bond O13-H···O8 2.00 Å | 0.00
- 2: C1-O2-C3-O4 0°; O2-C3-C5-O6 174°; C3-C5-O6-C7 -72°; C5-O6-C7-O8 -4°; O6-C7-C9-C10 175° | 1.48
- 3: C1-O2-C3-O4 1°; O2-C3-C5-O6 177°; C3-C5-O6-C7 -73°; C5-O6-C7-O8 -5°; O6-C7-C9-C10 175° | 1.63
- 4: C1-O2-C3-O4 0°; O2-C3-C5-O6 175°; C3-C5-O6-C7 -73°; C5-O6-C7-O8 -5°; O6-C7-C9-C10 -168° | 1.88
- 5: C1-O2-C3-O4 0°; O2-C3-C5-O6 174°; C3-C5-O6-C7 -72°; C5-O6-C7-O8 -4°; O6-C7-C9-C10 -170° | 1.89

### COC(=O)COC(=O)/C=C/Cc1ccccc1

- 1: C1-O2-C3-O4 -1°; O2-C3-C5-O6 -173°; C3-C5-O6-C7 73°; C5-O6-C7-O8 4°; O6-C7-C9-C10 178° | 0.00
- 2: C1-O2-C3-O4 -4°; O2-C3-C5-O6 -15°; C3-C5-O6-C7 -69°; C5-O6-C7-O8 -1°; O6-C7-C9-C10 179° | 0.12
- 3: C1-O2-C3-O4 0°; O2-C3-C5-O6 -174°; C3-C5-O6-C7 73°; C5-O6-C7-O8 4°; O6-C7-C9-C10 4° | 0.23
- 4: C1-O2-C3-O4 1°; O2-C3-C5-O6 177°; C3-C5-O6-C7 -74°; C5-O6-C7-O8 -6°; O6-C7-C9-C10 -6° | 0.47
- 5: C1-O2-C3-O4 -4°; O2-C3-C5-O6 -15°; C3-C5-O6-C7 -69°; C5-O6-C7-O8 -2°; O6-C7-C9-C10 -179° | 0.58

### COC(=O)COC(=O)/C=C\Cc1ccccc1

- 1: C1-O2-C3-O4 -1°; O2-C3-C5-O6 -175°; C3-C5-O6-C7 69°; C5-O6-C7-O8 6°; O6-C7-C9-C10 161° | 0.00
- 2: C1-O2-C3-O4 0°; O2-C3-C5-O6 176°; C3-C5-O6-C7 -72°; C5-O6-C7-O8 -5°; O6-C7-C9-C10 178° | 0.18
- 3: C1-O2-C3-O4 0°; O2-C3-C5-O6 175°; C3-C5-O6-C7 -73°; C5-O6-C7-O8 -3°; O6-C7-C9-C10 -170° | 0.37
- 4: C1-O2-C3-O4 4°; O2-C3-C5-O6 15°; C3-C5-O6-C7 67°; C5-O6-C7-O8 2°; O6-C7-C9-C10 178° | 0.75
- 5: C1-O2-C3-O4 0°; O2-C3-C5-O6 174°; C3-C5-O6-C7 -74°; C5-O6-C7-O8 -8°; O6-C7-C9-C10 -31° | 1.11

### COC(=O)COC(=O)/C=C\Cl

- 1: C1-O2-C3-O4 -1°; O2-C3-C5-O6 -175°; C3-C5-O6-C7 74°; C5-O6-C7-O8 5°; O6-C7-C9-C10 -176° | 0.00
- 2: C1-O2-C3-O4 -3°; O2-C3-C5-O6 -13°; C3-C5-O6-C7 -70°; C5-O6-C7-O8 -1°; O6-C7-C9-C10 179° | 0.60
- 3: C1-O2-C3-O4 0°; O2-C3-C5-O6 -174°; C3-C5-O6-C7 72°; C5-O6-C7-O8 4°; O6-C7-C9-C10 0° | 0.82
- 4: C1-O2-C3-O4 -3°; O2-C3-C5-O6 -14°; C3-C5-O6-C7 -70°; C5-O6-C7-O8 -1°; O6-C7-C9-C10 -6° | 1.39

### COC(=O)COC(=O)/C=C/N(C)C

- 1: C1-O2-C3-O4 1°; O2-C3-C5-O6 174°; C3-C5-O6-C7 -74°; C5-O6-C7-O8 -4°; O6-C7-C9-C10 -179° | 0.00
- 2: C1-O2-C3-O4 -1°; O2-C3-C5-O6 -171°; C3-C5-O6-C7 73°; C5-O6-C7-O8 3°; O6-C7-C9-C10 -179° | 0.06
- 3: C1-O2-C3-O4 -4°; O2-C3-C5-O6 -17°; C3-C5-O6-C7 -68°; C5-O6-C7-O8 0°; O6-C7-C9-C10 180° | 0.42
- 4: C1-O2-C3-O4 -3°; O2-C3-C5-O6 -13°; C3-C5-O6-C7 -71°; C5-O6-C7-O8 -2°; O6-C7-C9-C10 -180° | 0.43
- 5: C1-O2-C3-O4 1°; O2-C3-C5-O6 169°; C3-C5-O6-C7 -71°; C5-O6-C7-O8 -5°; O6-C7-C9-C10 -5° | 0.83